Electron affinities of radicals (calculated, isolated molecules, 298.15 K, ±0.6 kcal/mol)

radical: anion, electron affinity (kcal/mol)
- [O]C(=O)c1ccnc(C=O)n1: O=Cc1nccc(C(=O)[O-])n1, 96.6
- CC(C)(C)c1ccc2c(c1)[N]C=C2[N+](=O)[O-]: CC(C)(C)c1ccc2c([N+](=O)[O-])c[n-]c2c1, 79.7